**Reaction energies (calculated, gas phase, 298.15 K, from a machine-learned potential, ±0.6 kcal/mol)**

reaction	type	heat of reaction (kcal/mol)
N#CC[SiH2]CCO + C ⇌ CCO + C[SiH2]CC#N	exchange of groups with methane	2.0
N#CC[SiH2]CCO ⇌ N#CC[SiH2]CC=O + [H][H]	loss of hydrogen from the alcohol	16.6
N#CC[SiH2]CCO + O ⇌ NC(=O)C[SiH2]CCO	addition of water to the C≡N bond	-20.1
N#CC[SiH2]CCO + ClCl ⇌ N#CC[SiH2]CC(O)Cl + Cl	chlorination of a saturated carbon	-33.5
C=C=CCC(=O)OC + [H][H] ⇌ C=CCCC(=O)OC	hydrogenation of the C=C bond	-40.0
C=C=CCC(=O)OC + BrBr ⇌ C=C(Br)C(Br)CC(=O)OC	addition of bromine to the C=C bond	-38.5
C=C=CCC(=O)OC + Br ⇌ COC(=O)CC=CCBr	addition of hydrogen bromide to the C=C bond	-27.7
C=C=CCC(=O)OC + Cl ⇌ COC(=O)CC=CCCl	addition of hydrogen chloride to the C=C bond	-25.0
O=CCC#CCCO + C#N ⇌ N#CC(O)CC#CCCO	addition of hydrogen cyanide to the carbonyl group	-15.1
O=CCC#CCCO + [H][H] ⇌ O=CCC=CCCO	hydrogenation of the C#C bond to C=C	-39.5
O=CCC#CCCO + ClCl ⇌ O=CCC#CCC(O)Cl + Cl	chlorination of a saturated carbon	-34.1
O=CCC#CCCO + O ⇌ OCCC#CCC(O)O	hydration of the carbonyl group	-8.8
CC(Cl)C(F)(F)F + O ⇌ CC(O)C(F)(F)F + Cl	exchange of chlorine for hydroxyl	2.0
CC(Cl)C(F)(F)F ⇌ C=CC(F)(F)F + Cl	loss of hydrogen chloride	15.8
CC(Cl)C(F)(F)F + ClCl ⇌ FC(F)(F)C(Cl)CCl + Cl	chlorination of a saturated carbon	-24.1
CC(Cl)C(F)(F)F + ClCl ⇌ CC(Cl)(Cl)C(F)(F)F + Cl	chlorination of a saturated carbon	-24.0